## Calculated vibrations (isolated molecules, harmonic)

### C[Si](C)(C)[C@@]1(CCO)CC[C@H](NC(=O)N[C@H]2CCCOCC2)C1, C17H34N2O3Si

Harmonic vibrations (cm^-1): 19, 21, 34, 56, 63, 76, 85, 104, 111, 136, 142, 150, 162, 163, 178, 189, 192, 200, 206, 220, 229, 248, 250, 256, 282, 289, 298, 308, 328, 350, 364, 383, 399, 413, 433, 442, 462, 488, 558, 570, 604, 618, 646, 678, 680, 695, 695, 750, 756, 760, 763, 788, 789, 798, 842, 848, 854, 860, 865, 870, 872, 897, 922, 925, 931, 945, 963, 971, 998, 1021, 1034, 1047, 1055, 1076, 1087, 1089, 1094, 1115, 1124, 1134, 1164, 1169, 1187, 1204, 1208, 1222, 1226, 1244, 1267, 1269, 1276, 1286, 1288, 1292, 1295, 1310, 1315, 1322, 1324, 1336, 1347, 1350, 1361, 1375, 1382, 1389, 1394, 1396, 1405, 1416, 1422, 1424, 1458, 1460, 1461, 1467, 1471, 1475, 1475, 1477, 1489, 1493, 1496, 1500, 1512, 1516, 1519, 1522, 1537, 1580, 1746, 2993, 2993, 3012, 3023, 3023, 3024, 3026, 3027, 3028, 3029, 3036, 3036, 3038, 3057, 3057, 3072, 3080, 3086, 3087, 3088, 3088, 3094, 3104, 3105, 3106, 3109, 3112, 3112, 3114, 3120, 3122, 3544, 3601, 3837
Zero-point energy: 317.1 kcal/mol
Entropy at 298.15 K (vibrations below 60 cm^-1 counted as 60): 724.9 J/(mol K)
Rotational constants (GHz): 0.610, 0.094, 0.090

### C[Si](C)(C)C1(CN)CCCC1, C9H21NSi

Harmonic vibrations (cm^-1): 67, 77, 118, 129, 157, 164, 175, 178, 194, 204, 211, 229, 237, 266, 312, 332, 354, 416, 503, 561, 630, 676, 681, 693, 699, 762, 766, 824, 848, 854, 859, 864, 873, 888, 928, 929, 960, 1008, 1035, 1058, 1083, 1085, 1114, 1194, 1224, 1236, 1263, 1269, 1279, 1281, 1289, 1319, 1328, 1349, 1353, 1356, 1417, 1457, 1461, 1465, 1469, 1472, 1482, 1490, 1496, 1501, 1513, 1520, 1657, 2939, 3015, 3022, 3024, 3025, 3027, 3035, 3042, 3052, 3067, 3073, 3095, 3098, 3101, 3104, 3105, 3111, 3117, 3134, 3497, 3580
Zero-point energy: 180.7 kcal/mol
Entropy at 298.15 K (vibrations below 60 cm^-1 counted as 60): 494.5 J/(mol K)
Rotational constants (GHz): 1.162, 0.825, 0.674

### C[Si](C)(C)[C@@]1(CN)CNCC[C@@]1(N)NN, C9H25N5Si

Harmonic vibrations (cm^-1): 62, 96, 119, 130, 147, 158, 182, 190, 196, 206, 208, 217, 223, 232, 259, 265, 292, 311, 340, 348, 367, 386, 404, 427, 437, 443, 486, 500, 547, 593, 641, 687, 693, 695, 703, 761, 766, 793, 825, 838, 849, 861, 871, 880, 898, 912, 925, 973, 986, 995, 1024, 1039, 1057, 1075, 1112, 1118, 1154, 1163, 1184, 1205, 1243, 1248, 1280, 1289, 1294, 1302, 1316, 1336, 1343, 1362, 1376, 1389, 1427, 1441, 1458, 1462, 1467, 1470, 1475, 1476, 1482, 1493, 1496, 1512, 1517, 1524, 1644, 1660, 1673, 2968, 2981, 2991, 3020, 3025, 3028, 3028, 3048, 3071, 3082, 3098, 3102, 3104, 3106, 3119, 3129, 3138, 3436, 3468, 3489, 3515, 3534, 3564, 3568, 3577
Zero-point energy: 226.0 kcal/mol
Entropy at 298.15 K (vibrations below 60 cm^-1 counted as 60): 551.6 J/(mol K)
Rotational constants (GHz): 0.671, 0.494, 0.421

### C[Si](C)(C)C1(CO[C@H]2C[C@@H](C(N)=O)C2)CCCC1, C14H27NO2Si

Harmonic vibrations (cm^-1): 15, 22, 23, 52, 59, 79, 80, 115, 125, 139, 145, 156, 165, 173, 192, 203, 213, 221, 227, 244, 278, 293, 318, 328, 358, 401, 447, 497, 518, 566, 586, 613, 627, 648, 679, 684, 696, 699, 755, 763, 766, 789, 816, 845, 854, 859, 865, 873, 895, 926, 927, 930, 949, 959, 1012, 1029, 1041, 1047, 1056, 1071, 1084, 1090, 1110, 1142, 1149, 1172, 1201, 1229, 1230, 1247, 1248, 1257, 1268, 1269, 1283, 1284, 1291, 1293, 1295, 1308, 1324, 1348, 1350, 1356, 1375, 1424, 1440, 1455, 1460, 1461, 1467, 1470, 1470, 1478, 1493, 1496, 1501, 1503, 1515, 1521, 1626, 1765, 2939, 2992, 2997, 3013, 3023, 3024, 3025, 3029, 3032, 3040, 3068, 3074, 3075, 3077, 3090, 3095, 3101, 3103, 3104, 3105, 3110, 3112, 3134, 3138, 3146, 3612, 3756
Zero-point energy: 246.9 kcal/mol
Entropy at 298.15 K (vibrations below 60 cm^-1 counted as 60): 650.4 J/(mol K)
Rotational constants (GHz): 0.722, 0.185, 0.166

### C[Si](C)(C)[C@@]1(CSc2cnccn2)CNC[C@H]1NN, C12H23N5SSi

Harmonic vibrations (cm^-1): 32, 34, 51, 64, 90, 108, 118, 132, 139, 149, 159, 170, 177, 180, 195, 211, 217, 239, 248, 265, 274, 299, 332, 341, 376, 411, 437, 453, 485, 537, 575, 608, 626, 647, 656, 691, 695, 704, 718, 763, 765, 773, 776, 791, 801, 812, 847, 859, 867, 873, 899, 946, 961, 978, 982, 1019, 1022, 1031, 1063, 1066, 1092, 1121, 1126, 1154, 1175, 1188, 1217, 1219, 1232, 1248, 1271, 1279, 1286, 1290, 1309, 1310, 1314, 1315, 1344, 1371, 1415, 1423, 1435, 1444, 1457, 1463, 1466, 1468, 1475, 1485, 1493, 1509, 1524, 1534, 1560, 1609, 1676, 2972, 2997, 3021, 3025, 3028, 3030, 3065, 3069, 3098, 3102, 3104, 3108, 3109, 3131, 3135, 3146, 3172, 3179, 3202, 3457, 3490, 3567, 3572
Zero-point energy: 221.3 kcal/mol
Entropy at 298.15 K (vibrations below 60 cm^-1 counted as 60): 635.6 J/(mol K)
Rotational constants (GHz): 0.559, 0.208, 0.190

### C[Si](C)(C)[C@@]1(Cc2ccncc2N)[C@H](Br)C[C@@H]1S, C13H21BrN2SSi

Harmonic vibrations (cm^-1): 53, 57, 64, 69, 88, 108, 124, 135, 158, 160, 172, 188, 202, 214, 234, 244, 260, 265, 276, 297, 305, 322, 333, 387, 400, 416, 443, 463, 538, 558, 584, 622, 631, 651, 657, 688, 693, 697, 707, 760, 763, 777, 790, 808, 822, 843, 858, 867, 872, 890, 905, 924, 931, 973, 975, 1009, 1022, 1051, 1088, 1100, 1124, 1149, 1196, 1218, 1226, 1244, 1249, 1259, 1276, 1288, 1291, 1298, 1303, 1309, 1318, 1344, 1367, 1454, 1458, 1460, 1464, 1468, 1472, 1476, 1477, 1489, 1533, 1613, 1642, 1676, 2686, 3018, 3024, 3028, 3030, 3078, 3081, 3094, 3100, 3103, 3108, 3114, 3117, 3126, 3136, 3138, 3153, 3171, 3190, 3503, 3630
Zero-point energy: 199.1 kcal/mol
Entropy at 298.15 K (vibrations below 60 cm^-1 counted as 60): 621.0 J/(mol K)
Rotational constants (GHz): 0.389, 0.204, 0.194